# Computed conformers (gas phase, atoms numbered as in the SMILES, hydrogens last, from a machine-learned potential, ±0.4 kJ/mol)

## C=CCC[C@@H](OC(C)=O)c1ccc(OC)cc1

| conformer | shape | energy above the lowest (kJ/mol) |
| --- | --- | --- |
| 1 | C1-C2-C3-C4 -115°; C2-C3-C4-C5 65°; C3-C4-C5-O6 63°; C4-C5-O6-C7 -158°; C5-O6-C7-C8 -176° | 0.00 |
| 2 | C1-C2-C3-C4 118°; C2-C3-C4-C5 177°; C3-C4-C5-O6 63°; C4-C5-O6-C7 -157°; C5-O6-C7-C8 -175° | 0.56 |
| 3 | C1-C2-C3-C4 -8°; C2-C3-C4-C5 -70°; C3-C4-C5-O6 180°; C4-C5-O6-C7 -83°; C5-O6-C7-C8 -179° | 1.32 |
| 4 | C1-C2-C3-C4 0°; C2-C3-C4-C5 -179°; C3-C4-C5-O6 177°; C4-C5-O6-C7 -84°; C5-O6-C7-C8 180° | 2.44 |
| 5 | C1-C2-C3-C4 112°; C2-C3-C4-C5 60°; C3-C4-C5-O6 61°; C4-C5-O6-C7 -131°; C5-O6-C7-C8 -177° | 2.46 |

## CC(=O)C[C@@H](F)CCO

| conformer | shape | energy above the lowest (kJ/mol) |
| --- | --- | --- |
| 1 | C1-C2-C4-C5 -176°; C2-C4-C5-F6 150°; C4-C5-C7-C8 63°; C5-C7-C8-O9 63°; C7-C8-O9-H20 -79°; hydrogen bond O9-H···O3 1.98 Å | 0.00 |
| 2 | C1-C2-C4-C5 161°; C2-C4-C5-F6 158°; C4-C5-C7-C8 61°; C5-C7-C8-O9 -75°; C7-C8-O9-H20 173° | 2.62 |
| 3 | C1-C2-C4-C5 -112°; C2-C4-C5-F6 62°; C4-C5-C7-C8 -175°; C5-C7-C8-O9 76°; C7-C8-O9-H20 -54° | 5.69 |
| 4 | C1-C2-C4-C5 91°; C2-C4-C5-F6 -66°; C4-C5-C7-C8 59°; C5-C7-C8-O9 54°; C7-C8-O9-H20 178° | 6.58 |
| 5 | C1-C2-C4-C5 -173°; C2-C4-C5-F6 147°; C4-C5-C7-C8 77°; C5-C7-C8-O9 -71°; C7-C8-O9-H20 93°; hydrogen bond O9-H···O3 2.03 Å | 7.25 |

## CC(=O)n1cnnc1C/C=N\c1ccccn1

| conformer | shape | energy above the lowest (kJ/mol) |
| --- | --- | --- |
| 1 | C1-C2-N4-C5 -8°; N7-C8-C9-C10 121°; C8-C9-C10-N11 -43°; C10-N11-C12-C13 -89° | 0.00 |
| 2 | C1-C2-N4-C5 2°; N7-C8-C9-C10 -106°; C8-C9-C10-N11 -140°; C10-N11-C12-C13 130° | 4.61 |
| 3 | C1-C2-N4-C5 -1°; N7-C8-C9-C10 103°; C8-C9-C10-N11 138°; C10-N11-C12-C13 -132° | 4.61 |
| 4 | C1-C2-N4-C5 -1°; N7-C8-C9-C10 6°; C8-C9-C10-N11 -147°; C10-N11-C12-C13 130° | 7.86 |

## CC(=O)N[C@@H](C)C=O

| conformer | shape | energy above the lowest (kJ/mol) |
| --- | --- | --- |
| 1 | C1-C2-N4-C5 174°; C2-N4-C5-C6 78°; N4-C5-C7-O8 -2° | 0.00 |
| 2 | C1-C2-N4-C5 178°; C2-N4-C5-C6 151°; N4-C5-C7-O8 -137° | 10.17 |
| 3 | C1-C2-N4-C5 175°; C2-N4-C5-C6 -73°; N4-C5-C7-O8 -158° | 11.02 |
| 4 | C1-C2-N4-C5 -172°; C2-N4-C5-C6 -76°; N4-C5-C7-O8 48° | 16.51 |
| 5 | C1-C2-N4-C5 -4°; C2-N4-C5-C6 89°; N4-C5-C7-O8 -6° | 21.79 |

## C=C(/C=C/S(C)(=O)=O)OC

| conformer | shape | energy above the lowest (kJ/mol) |
| --- | --- | --- |
| 1 | C1-C2-C3-C4 -179°; C3-C4-S5-C6 114°; C1-C2-O9-C10 1° | 0.00 |
| 2 | C1-C2-C3-C4 25°; C3-C4-S5-C6 -115°; C1-C2-O9-C10 1° | 13.41 |

## C=C(/C=C\S(C)(=O)=O)OC

| conformer | shape | energy above the lowest (kJ/mol) |
| --- | --- | --- |
| 1 | C1-C2-C3-C4 156°; C3-C4-S5-C6 81°; C1-C2-O9-C10 -12° | 0.00 |
| 2 | C1-C2-C3-C4 39°; C3-C4-S5-C6 53°; C1-C2-O9-C10 1° | 1.66 |
| 3 | C1-C2-C3-C4 -180°; C3-C4-S5-C6 179°; C1-C2-O9-C10 0° | 6.28 |